**Calculated geometry and vibrations (gas phase, Å, at the energy minimum)**

CC(=O)CC(=O)CP(C)C, C7H13O2P:

23
C7H13O2P
O 0.537 1.281 -1.014
O 1.850 -2.511 -0.234
H 4.059 -0.444 0.088
C -2.576 1.670 -0.518
H 3.903 -1.496 -1.339
H 1.776 0.459 1.011
H -1.647 2.216 -0.359
H -2.736 0.564 2.311
C 0.288 0.214 -0.492
H -1.609 -0.779 2.185
H -2.835 1.716 -1.575
H -1.067 0.878 1.820
H -3.379 2.145 0.046
P -2.475 -0.082 0.012
C 1.216 -0.362 0.568
C -0.909 -0.607 -0.856
C 3.399 -0.760 -0.722
C 2.146 -1.342 -0.134
H 0.654 -0.911 1.319
C -1.895 0.173 1.739
H 3.155 0.132 -1.301
H -0.741 -1.661 -0.634
H -1.115 -0.493 -1.920

Harmonic vibrations (cm^-1): 33, 42, 52, 99, 135, 151, 164, 194, 228, 245, 270, 306, 348, 414, 487, 523, 544, 640, 692, 724, 736, 786, 824, 840, 847, 908, 922, 943, 972, 1007, 1050, 1109, 1169, 1196, 1226, 1270, 1297, 1321, 1336, 1400, 1459, 1466, 1467, 1469, 1478, 1481, 1483, 1486, 1740, 1776, 3027, 3034, 3042, 3062, 3082, 3113, 3114, 3125, 3126, 3126, 3129, 3158, 3167
Zero-point energy: 5.149 eV
Entropy at 298.15 K (vibrations below 60 cm^-1 counted as 60): 469.9 J/(mol K)
Rotational constants (GHz): 2.190, 0.608, 0.555

C=C(C)C[S@](C)=O, C5H10OS:

17
C5H10OS
O -0.957 2.193 0.440
H -0.187 -2.405 -1.195
H 1.674 1.268 -0.458
C 0.351 -1.727 -0.547
H -0.863 -0.544 -2.539
H 0.036 -0.445 2.602
H 1.825 -0.013 0.758
H 0.879 -2.154 0.294
C -0.333 0.208 -1.958
H -1.387 0.610 2.811
H 0.386 0.708 -2.610
H -1.034 0.967 -1.612
H -1.266 -0.441 1.369
C 0.374 -0.413 -0.792
S 0.092 1.515 1.240
C -0.713 0.157 2.089
C 1.125 0.515 0.109

Harmonic vibrations (cm^-1): 38, 123, 178, 199, 215, 262, 313, 365, 408, 417, 536, 632, 695, 759, 844, 867, 912, 953, 976, 1000, 1041, 1077, 1109, 1179, 1250, 1321, 1333, 1416, 1444, 1453, 1459, 1469, 1486, 1508, 1696, 3032, 3045, 3049, 3103, 3109, 3136, 3142, 3151, 3163, 3232
Zero-point energy: 3.849 eV
Entropy at 298.15 K (vibrations below 60 cm^-1 counted as 60): 381.0 J/(mol K)
Rotational constants (GHz): 3.286, 1.673, 1.381

C=C/C=C(/C(=O)C#N)C(=O)OC, C8H7NO3:

19
C8H7NO3
N 2.986 -2.681 -0.953
H -1.692 1.617 2.666
C -0.023 1.060 -1.856
C -0.832 -0.047 0.813
H -0.842 1.548 -1.347
H -0.923 0.630 3.943
O -1.917 0.290 0.411
O -0.416 0.090 2.071
O 0.542 -2.511 1.392
C 0.421 1.513 -3.037
C 0.575 -0.103 -1.240
C 0.242 -0.637 -0.045
C 2.070 -2.318 -0.346
C -1.402 0.616 2.971
H -2.277 -0.028 2.980
H 1.229 1.017 -3.558
C 0.901 -1.859 0.440
H -0.017 2.382 -3.505
H 1.374 -0.579 -1.799

Harmonic vibrations (cm^-1): 38, 52, 93, 111, 117, 154, 172, 181, 206, 260, 277, 339, 353, 406, 419, 503, 600, 653, 681, 735, 778, 849, 948, 954, 973, 980, 1028, 1037, 1184, 1191, 1216, 1265, 1285, 1326, 1402, 1463, 1483, 1498, 1506, 1629, 1677, 1725, 1782, 2269, 3070, 3152, 3153, 3155, 3191, 3209, 3252
Zero-point energy: 3.718 eV
Entropy at 298.15 K (vibrations below 60 cm^-1 counted as 60): 466.3 J/(mol K)
Rotational constants (GHz): 1.009, 0.816, 0.480

C#Cc1c(C(F)(F)F)nc2ccc(CO)cc2c1S(C)(=O)=O, C14H10F3NO3S:

32
C14H10F3NO3S
C 1.624 -0.678 -2.820
C 3.808 -1.133 -1.653
H 2.350 -0.407 0.484
H 3.885 -2.187 -1.919
C -3.230 1.288 2.760
F -3.993 2.253 -0.290
C -2.482 1.025 1.852
C 1.768 -0.387 -0.420
C -2.272 0.665 -0.570
O 1.824 0.128 2.364
O 0.008 1.640 3.068
N -1.641 0.355 -1.664
H -1.411 -0.809 3.296
H -3.870 1.545 3.568
F -4.115 0.969 -2.007
C 0.397 -0.009 -0.362
C -0.334 -0.945 3.275
C 0.307 -0.318 -2.805
H 4.531 0.492 -2.436
H 4.257 -1.002 -0.666
S 0.425 0.420 2.455
C 2.361 -0.720 -1.612
C -0.329 0.017 -1.586
H -0.292 -0.277 -3.703
C -1.672 0.688 0.727
H 2.120 -0.926 -3.748
C -0.325 0.356 0.815
O 4.539 -0.443 -2.653
H -0.048 -1.858 2.759
F -4.519 0.172 -0.054
C -3.742 1.020 -0.739
H 0.075 -0.934 4.283

Harmonic vibrations (cm^-1): 26, 41, 47, 57, 67, 109, 121, 136, 148, 165, 191, 206, 215, 237, 254, 269, 276, 286, 325, 339, 362, 393, 398, 410, 443, 452, 488, 493, 533, 544, 555, 564, 618, 650, 653, 662, 672, 692, 719, 753, 771, 782, 810, 827, 859, 861, 926, 975, 980, 983, 1003, 1004, 1061, 1085, 1150, 1174, 1188, 1190, 1206, 1220, 1236, 1279, 1310, 1333, 1352, 1363, 1375, 1384, 1398, 1418, 1436, 1456, 1466, 1474, 1510, 1533, 1590, 1612, 1667, 2167, 3037, 3059, 3095, 3163, 3182, 3196, 3215, 3254, 3456, 3834
Zero-point energy: 5.981 eV
Entropy at 298.15 K (vibrations below 60 cm^-1 counted as 60): 610.3 J/(mol K)
Rotational constants (GHz): 0.367, 0.202, 0.138